# Bonds broken and formed (computed, gas phase, 298.15 K, bond dissociation enthalpies in kJ/mol, machine-learned potential, ±2 kJ/mol)

CC(=O)ON1CCN(C(=O)O)CC1 + hydrogen chloride, Cl -> CC(=O)ON1CCN(Cl)CC1 + formic acid, O=CO: ΔH 184 kJ/mol
  broken: N-C in CC(=O)ON1CCN(C(=O)O)CC1 408, Cl-H in hydrogen chloride, Cl 431
  formed: N-Cl in CC(=O)ON1CCN(Cl)CC1 243, C-H in formic acid, O=CO 412

CC(=O)ON1CCN(C(N)=O)CC1 + hydrogen fluoride, F -> NC(=O)N1CCN(F)CC1 + acetic acid, CC(=O)O: ΔH 43 kJ/mol
  broken: N-O in CC(=O)ON1CCN(C(N)=O)CC1 228, F-H in hydrogen fluoride, F 570
  formed: N-F in NC(=O)N1CCN(F)CC1 298, O-H in acetic acid, CC(=O)O 457

CC(=O)ON1CCN(C2CC2)CC1 + chlorine, ClCl -> hydrogen chloride, Cl + CC(=O)ON1CCN(C2CC2Cl)CC1: ΔH -114 kJ/mol
  broken: H-C in CC(=O)ON1CCN(C2CC2)CC1 458, Cl-Cl in chlorine, ClCl 242
  formed: H-Cl in hydrogen chloride, Cl 431, C-Cl in CC(=O)ON1CCN(C2CC2Cl)CC1 383